Reaction energies, calculated (gas phase, 298.15 K, ±0.6 kcal/mol)

reaction: type | ΔH (kcal/mol) | Gibbs energy of reaction (kcal/mol)
- C[Si](C)(C)COC=O + ClCl -> C[Si](C)(CCl)COC=O + Cl: chlorination of a saturated carbon | -25.6 | -24.2
- CP(C)c1nnno1 + ClCl -> CP(CCl)c1nnno1 + Cl: chlorination of a saturated carbon | -24.8 | -24.1
- OCc1c[nH]c(F)n1 -> O=Cc1c[nH]c(F)n1 + [H][H]: loss of hydrogen from the alcohol | 15.3 | 7.0
- NCC=NCBr + ClCl -> NCC=NC(Cl)Br + Cl: chlorination of a saturated carbon | -28.1 | -27.2
- CCCCCCC(=O)O -> CCCCCC + O=C=O: loss of carbon dioxide | -6.9 | -17.8
- C=CC(F)Cl + [H][H] -> CCC(F)Cl: hydrogenation of the C=C bond | -32.9 | -24.2
- CC(=O)NC(C)F + ClCl -> CC(=O)NC(F)CCl + Cl: chlorination of a saturated carbon | -24.7 | -23.3
- C1CCNNCC1 + ClCl -> ClC1CCCNNC1 + Cl: chlorination of a saturated carbon | -33.4 | -32.6
- NC(=O)CC=NCBr + C -> CC(N)=O + CC=NCBr: exchange of groups with methane | 2.7 | -1.1
- O=Cc1cnc(O)cn1 + [H][H] -> OCc1cnc(O)cn1: hydrogenation of the C=O bond | -16.3 | -7.8
- CCC1CCCC1C#N + C -> C#N + CCC1CCCC1C: exchange of groups with methane | 10.5 | 10.3
- CC=CC(O)C(C)(C)C + C -> C=CC(O)C(C)(C)C + CC: exchange of groups with methane | 5.5 | 4.9